# Computed conformers of C=C[C@@H](OC)O/C=C/OC (gas phase, atoms numbered as in the SMILES, hydrogens last, from a machine-learned potential, ±0.4 kJ/mol)

| conformer | shape | energy above the lowest (kJ/mol) |
| --- | --- | --- |
| 1 | C1-C2-C3-O4 9°; C2-C3-O4-C5 -172°; C2-C3-O6-C7 -58°; C3-O6-C7-C8 148°; C7-C8-O9-C10 3° | 0.00 |
| 2 | C1-C2-C3-O4 -130°; C2-C3-O4-C5 60°; C2-C3-O6-C7 172°; C3-O6-C7-C8 -143°; C7-C8-O9-C10 -2° | 1.92 |
| 3 | C1-C2-C3-O4 130°; C2-C3-O4-C5 -174°; C2-C3-O6-C7 81°; C3-O6-C7-C8 -132°; C7-C8-O9-C10 -3° | 6.60 |
| 4 | C1-C2-C3-O4 98°; C2-C3-O4-C5 60°; C2-C3-O6-C7 165°; C3-O6-C7-C8 17°; C7-C8-O9-C10 0° | 7.31 |
| 5 | C1-C2-C3-O4 7°; C2-C3-O4-C5 -173°; C2-C3-O6-C7 -61°; C3-O6-C7-C8 178°; C7-C8-O9-C10 137° | 7.71 |